## Conformers of CO/C=C/C=N\C1CCC1 (computed, isolated molecules, atoms numbered as in the SMILES, hydrogens last, ±0.004 eV)

| conformer | shape | relative energy (eV) |
| --- | --- | --- |
| 1 | C1-O2-C3-C4 0°; C3-C4-C5-N6 -180°; C5-N6-C7-C8 179° | 0.000 |
| 2 | C1-O2-C3-C4 -1°; C3-C4-C5-N6 -180°; C5-N6-C7-C8 -86° | 0.053 |
| 3 | C1-O2-C3-C4 179°; C3-C4-C5-N6 -180°; C5-N6-C7-C8 -80° | 0.094 |
| 4 | C1-O2-C3-C4 -174°; C3-C4-C5-N6 -179°; C5-N6-C7-C8 -179° | 0.095 |
| 5 | C1-O2-C3-C4 -175°; C3-C4-C5-N6 -179°; C5-N6-C7-C8 -179° | 0.149 |